# Reaction energies (calculated, gas phase, 298.15 K, ±0.6 kcal/mol)

| reaction | type | reaction enthalpy (kcal/mol) |
| --- | --- | --- |
| CCCN=CCC#N + water (O) → CCCN=CCC(N)=O | addition of water to the C≡N bond | -20.1 |
| CCCN=CCC#N + chlorine (ClCl) → CC(Cl)CN=CCC#N + hydrogen chloride (Cl) | chlorination of a saturated carbon | -31.5 |
| CCCN=CCC#N + methane (C) → hydrogen cyanide (C#N) + CCC=NCCC | exchange of groups with methane | 7.7 |
| CCCN=CCC#N + chlorine (ClCl) → N#CCC=NCCCCl + hydrogen chloride (Cl) | chlorination of a saturated carbon | -29.2 |
| CCCN=CCC#N + methane (C) → acetonitrile (CC#N) + CC=NCCC | exchange of groups with methane | -0.4 |
| CCCN=CCC#N + hydrogen ([H][H]) → CCCNCCC#N | hydrogenation of the C=N bond | -21.7 |
| CCCN=CCC(=O)OC + hydrogen ([H][H]) → CCCNCCC(=O)OC | hydrogenation of the C=N bond | -21.5 |
| CCCN=CCC(=O)OC + chlorine (ClCl) → COC(=O)CC=NCCCCl + hydrogen chloride (Cl) | chlorination of a saturated carbon | -29.5 |
| CCCN=CCC(=O)OC + water (O) → CCCN=CCC(=O)O + methanol (CO) | hydrolysis of the C(=O)-O bond | 3.6 |
| CCCN=CCC(=O)OC + methane (C) → CCC=NCCC + methyl formate (COC=O) | exchange of groups with methane | 8.3 |
| CCCN=CCC(=O)OC + methane (C) → CC=NCCC + methyl acetate (COC(C)=O) | exchange of groups with methane | 1.1 |
| CCCN=CCC(=O)OC + chlorine (ClCl) → COC(=O)CC=NCC(C)Cl + hydrogen chloride (Cl) | chlorination of a saturated carbon | -31.2 |
| CCCN=CCC(C)(C)C + methane (C) → C=NCCC + CCC(C)(C)C | exchange of groups with methane | 8.7 |
| CCCN=CCC(C)(C)C + hydrogen ([H][H]) → CCCNCCC(C)(C)C | hydrogenation of the C=N bond | -17.4 |
| CCCN=CCC(C)(C)C + chlorine (ClCl) → CCCN=CC(Cl)C(C)(C)C + hydrogen chloride (Cl) | chlorination of a saturated carbon | -29.7 |
| CCCN=CCC(C)(C)C + methane (C) → ethane (CC) + CCCN=CCC(C)C | exchange of groups with methane | 4.9 |
| CCCN=CCC(C)(C)C + chlorine (ClCl) → CCC(Cl)N=CCC(C)(C)C + hydrogen chloride (Cl) | chlorination of a saturated carbon | -31.8 |
| CCCN=CCC(C)=O + hydroxylamine (NO) → CCCN=CCC(C)=NO + water (O) | oxime formation | -10.8 |
| CCCN=CCC(C)=O + hydrogen ([H][H]) → CCCN=CCC(C)O | hydrogenation of the C=O bond | -17.0 |
| CCCN=CCC(C)=O + methanol (CO) → CCCN=CCC(C)(O)OC | addition of methanol to the carbonyl group | -9.3 |
| CCCN=CCC(C)=O + methane (C) → ethane (CC) + CCCN=CCC=O | exchange of groups with methane | 10.3 |
| CCCN=CCC(C)=O + methane (C) → acetone (CC(C)=O) + CC=NCCC | exchange of groups with methane | 1.6 |
| CCCN=CCC(C)=O + hydrogen ([H][H]) → CCCNCCC(C)=O | hydrogenation of the C=N bond | -21.1 |
| CCCN=CCC(C)=O + chlorine (ClCl) → CCCN=CCC(=O)CCl + hydrogen chloride (Cl) | chlorination of a saturated carbon | -26.1 |
| CCCN=CCC(C)=O + water (O) → CCCN=CCC(C)(O)O | hydration of the carbonyl group | -8.9 |
| CCCN=CCC=O + chlorine (ClCl) → CCC(Cl)N=CCC=O + hydrogen chloride (Cl) | chlorination of a saturated carbon | -32.9 |
| CCCN=CCC=O + hydrogen ([H][H]) → CCCNCCC=O | hydrogenation of the C=N bond | -21.4 |
| CCCN=CCC=O + water (O) → CCCN=CCC(O)O | hydration of the carbonyl group | -10.0 |
| CCCN=CCC=O + hydroxylamine (NO) → CCCN=CCC=NO + water (O) | oxime formation | -12.9 |
| CCCN=CCC=O + hydrogen peroxide (OO) → CCCN=CCC(=O)O + water (O) | oxidation of the C(=O)-H group with hydrogen peroxide | -89.9 |
| CCCN=CCC=O + methane (C) → propane (CCC) + CN=CCC=O | exchange of groups with methane | 4.7 |
| CCCN=CCC=O + chlorine (ClCl) → CC(Cl)CN=CCC=O + hydrogen chloride (Cl) | chlorination of a saturated carbon | -31.6 |
| CCCN=CCC=O + hydrogen ([H][H]) → CCCN=CCCO | hydrogenation of the C=O bond | -20.8 |
| CCCN=CCN + chlorine (ClCl) → CCC(Cl)N=CCN + hydrogen chloride (Cl) | chlorination of a saturated carbon | -31.5 |
| CCCN=CCN + chlorine (ClCl) → CCCN=CC(N)Cl + hydrogen chloride (Cl) | chlorination of a saturated carbon | -34.7 |
| CCCN=CCN + hydrogen ([H][H]) → CCCNCCN | hydrogenation of the C=N bond | -19.7 |
| CCCN=CCN + methane (C) → ethane (CC) + CCN=CCN | exchange of groups with methane | 2.6 |
| CCCN=CCN + methane (C) → CC=NCCC + methylamine (CN) | exchange of groups with methane | 4.2 |
| CCCN=CCNC(C)=O + water (O) → acetic acid (CC(=O)O) + CCCN=CCN | hydrolysis of the C(=O)-N bond | 7.5 |
| CCCN=CCNC(C)=O + methane (C) → CC=NCCC + N-methylacetamide (CNC(C)=O) | exchange of groups with methane | 6.0 |
| CCCN=CCNC(C)=O + methane (C) → propane (CCC) + CN=CCNC(C)=O | exchange of groups with methane | 4.6 |
| CCCN=CCNC(C)=O + chlorine (ClCl) → CCCN=CCNC(=O)CCl + hydrogen chloride (Cl) | chlorination of a saturated carbon | -24.3 |
| CCCN=CCNC(C)=O + chlorine (ClCl) → CC(=O)NCC=NCCCCl + hydrogen chloride (Cl) | chlorination of a saturated carbon | -29.4 |
| CCCN=CCNC(C)=O + hydrogen ([H][H]) → CCCNCCNC(C)=O | hydrogenation of the C=N bond | -18.3 |
| CCCN=CCOC(C)=O + chlorine (ClCl) → CCCN=CCOC(=O)CCl + hydrogen chloride (Cl) | chlorination of a saturated carbon | -23.7 |
| CCCN=CCOC(C)=O + water (O) → acetic acid (CC(=O)O) + CCCN=CCO | hydrolysis of the C(=O)-O bond | 0.0 |
| CCCN=CCOC(C)=O + methane (C) → propane (CCC) + CN=CCOC(C)=O | exchange of groups with methane | 4.3 |
| CCCN=CCOC(C)=O + hydrogen ([H][H]) → CCCNCCOC(C)=O | hydrogenation of the C=N bond | -22.0 |
| CCCN=CCOC(C)=O + chlorine (ClCl) → CCC(Cl)N=CCOC(C)=O + hydrogen chloride (Cl) | chlorination of a saturated carbon | -33.9 |